Electron affinities of radicals, calculated (gas phase, 298.15 K, ±0.5 kcal/mol)

radical: anion, electron affinity (kcal/mol)
- [NH]CC1CCN(Br)C1: [NH-]CC1CCN(Br)C1, 28.0
- [CH2]C(=O)NCCC=C: C=CCCNC([CH2-])=O, 36.7
- [CH2]C(=O)NCC=CS: [CH2-]C(=O)NCC=CS, 41.4
- C=C=C[O]: C=C=C[O-], 42.6
- [CH2]C(=O)CC(=O)C=C: C=CC(=O)CC([CH2-])=O, 51.6
- CC([S])CCO: CC([S-])CCO, 58.7
- C=CCC[N]C(C)=O: C=CCC[N-]C(C)=O, 62.4
- CC(=O)NCC=C[S]: CC(=O)NCC=C[S-], 62.8
- CC(=O)[N]CC=CS: CC(=O)[N-]CC=CS, 65.2
- [C]#CCC1CCCCC1: [C-]#CCC1CCCCC1, 67.2
- C=CC(=O)[CH]C(C)=O: C=CC(=O)[CH-]C(C)=O, 68.3